# Enthalpies of homolysis, computed (isolated molecules, 298.15 K, some bonds left out, ±0.7 kcal/mol)

## O=C(Oc1ccoc1)c1ccccc1Cc1ccccn1

bond,radicals formed,enthalpy of homolysis (kcal/mol)
C-H,O=C(Oc1[c]coc1)c1ccccc1Cc1ccccn1 + [H],121.6
C-H,O=C(Oc1[c]occ1)c1ccccc1Cc1ccccn1 + [H],121.1
C-H,O=C(Oc1c[c]oc1)c1ccccc1Cc1ccccn1 + [H],119.7
C-H,O=C(Oc1ccoc1)c1ccccc1Cc1cc[c]cn1 + [H],113.7
C-H,O=C(Oc1ccoc1)c1c[c]ccc1Cc1ccccn1 + [H],113.3
C-H,O=C(Oc1ccoc1)c1[c]cccc1Cc1ccccn1 + [H],113.2
C-H,O=C(Oc1ccoc1)c1ccccc1Cc1[c]cccn1 + [H],112.8
C-H,O=C(Oc1ccoc1)c1cc[c]cc1Cc1ccccn1 + [H],112.8
C-H,O=C(Oc1ccoc1)c1ccc[c]c1Cc1ccccn1 + [H],112.6
C-H,O=C(Oc1ccoc1)c1ccccc1Cc1c[c]ccn1 + [H],111.9
C-C,O=[C]Oc1ccoc1 + [c]1ccccc1Cc1ccccn1,107.8
C-H,O=C(Oc1ccoc1)c1ccccc1Cc1ccc[c]n1 + [H],107.1
C-O,[O]C(=O)c1ccccc1Cc1ccccn1 + [c]1ccoc1,104.0
C-C,O=C(Oc1ccoc1)c1[c]cccc1 + [CH2]c1ccccn1,92.0
C-C,[CH2]c1ccccc1C(=O)Oc1ccoc1 + [c]1ccccn1,88.4
C-H,O=C(Oc1ccoc1)c1ccccc1[CH]c1ccccn1 + [H],85.8
C-O,O=[C]c1ccccc1Cc1ccccn1 + [O]c1ccoc1,71.3

## O=C(Oc1cnc2[nH]cnc2c1)c1ncns1

bond,radicals formed,enthalpy of homolysis (kcal/mol)
C-H,O=C(Oc1cnc2[nH][c]nc2c1)c1ncns1 + [H],115.8
C-H,O=C(Oc1[c]c2nc[nH]c2nc1)c1ncns1 + [H],115.1
C-H,O=C(Oc1cnc2[nH]cnc2c1)c1n[c]ns1 + [H],114.3
C-H,O=C(Oc1[c]nc2[nH]cnc2c1)c1ncns1 + [H],109.9
N-H,O=C(Oc1cnc2c(c1)N=C[N]2)c1ncns1 + [H],106.3
C-C,O=[C]Oc1cnc2[nH]cnc2c1 + [c]1ncns1,102.0
C-O,[O]C(=O)c1ncns1 + [c]1cnc2[nH]cnc2c1,102.0
C-O,O=[C]c1ncns1 + [O]c1cnc2[nH]cnc2c1,75.5

## O=C(Oc1cnc2[nH]cnc2n1)c1cnc2ncoc2n1

bond,radicals formed,enthalpy of homolysis (kcal/mol)
C-H,O=C(Oc1cnc2[nH]cnc2n1)c1cnc2n[c]oc2n1 + [H],117.9
C-H,O=C(Oc1cnc2[nH][c]nc2n1)c1cnc2ncoc2n1 + [H],115.6
C-H,O=C(Oc1cnc2[nH]cnc2n1)c1[c]nc2ncoc2n1 + [H],111.0
C-H,O=C(Oc1[c]nc2[nH]cnc2n1)c1cnc2ncoc2n1 + [H],110.5
N-H,O=C(Oc1cnc2c(n1)N=C[N]2)c1cnc2ncoc2n1 + [H],103.5
C-O,[O]C(=O)c1cnc2ncoc2n1 + [c]1cnc2[nH]cnc2n1,99.3
C-O,O=[C]c1cnc2ncoc2n1 + [O]c1cnc2[nH]cnc2n1,77.9

## O=C(Oc1cnn(CC(=O)c2cc[nH]n2)n1)c1cnsc1

bond,radicals formed,enthalpy of homolysis (kcal/mol)
C-H,O=C(Oc1cnn(CC(=O)c2[c]c[nH]n2)n1)c1cnsc1 + [H],122.5
C-H,O=C(Oc1[c]nn(CC(=O)c2cc[nH]n2)n1)c1cnsc1 + [H],121.0
C-H,O=C(Oc1cnn(CC(=O)c2c[c][nH]n2)n1)c1cnsc1 + [H],120.3
C-H,O=C(Oc1cnn(CC(=O)c2cc[nH]n2)n1)c1[c]snc1 + [H],118.5
C-H,O=C(Oc1cnn(CC(=O)c2cc[nH]n2)n1)c1[c]nsc1 + [H],112.5
N-H,O=C(Cn1ncc(OC(=O)c2cnsc2)n1)C1=N[N]C=C1 + [H],111.4
C-C,O=[C]Oc1cnn(CC(=O)c2cc[nH]n2)n1 + [c]1cnsc1,111.1
C-O,[O]C(=O)c1cnsc1 + O=C(Cn1n[c]cn1)c1cc[nH]n1,107.1
C-C,O=[C]Cn1ncc(OC(=O)c2cnsc2)n1 + [c]1cc[nH]n1,106.1
C-H,O=C(Oc1cnn([CH]C(=O)c2cc[nH]n2)n1)c1cnsc1 + [H],90.5
C-N,O=C(OC1=N[N]N=C1)c1cnsc1 + [CH2]C(=O)c1cc[nH]n1,86.1
C-C,[CH2]n1ncc(OC(=O)c2cnsc2)n1 + O=[C]c1cc[nH]n1,78.8
C-O,O=[C]c1cnsc1 + [O]c1cnn(CC(=O)c2cc[nH]n2)n1,75.3

## O=C(Oc1cnno1)c1ccc(NS(=O)(=O)c2ccccc2)nn1

bond,radicals formed,enthalpy of homolysis (kcal/mol)
C-H,O=C(Oc1[c]nno1)c1ccc(NS(=O)(=O)c2ccccc2)nn1 + [H],122.8
C-H,O=C(Oc1cnno1)c1ccc(NS(=O)(=O)c2[c]cccc2)nn1 + [H],114.6
C-H,O=C(Oc1cnno1)c1[c]cc(NS(=O)(=O)c2ccccc2)nn1 + [H],114.0
C-H,O=C(Oc1cnno1)c1ccc(NS(=O)(=O)c2c[c]ccc2)nn1 + [H],113.5
C-H,O=C(Oc1cnno1)c1ccc(NS(=O)(=O)c2cc[c]cc2)nn1 + [H],113.4
C-H,O=C(Oc1cnno1)c1c[c]c(NS(=O)(=O)c2ccccc2)nn1 + [H],113.2
C-N,O=C(Oc1cnno1)c1cc[c]nn1 + [NH]S(=O)(=O)c1ccccc1,106.7
C-C,O=[C]Oc1cnno1 + O=S(=O)(Nc1cc[c]nn1)c1ccccc1,103.9
N-H,O=C(Oc1cnno1)c1ccc([N]S(=O)(=O)c2ccccc2)nn1 + [H],103.8
C-S,O=C(Oc1cnno1)c1ccc(N[S](=O)=O)nn1 + [c]1ccccc1,87.3
C-O,O=[C]c1ccc(NS(=O)(=O)c2ccccc2)nn1 + [O]c1cnno1,67.6
N-S,[NH]c1ccc(C(=O)Oc2cnno2)nn1 + O=[S](=O)c1ccccc1,66.6